Calculated reaction energies (isolated molecules, 298.15 K, ±3 kJ/mol):

| reaction | ΔH (kJ/mol) | ΔG (kJ/mol) |
| --- | --- | --- |
| CS(=O)(=O)C1C(=O)OC(N)C1Cl + hydrogen chloride (Cl) = CS(=O)(=O)C1CC(N)OC1=O + chlorine (ClCl) | 108.8 | 106.4 |
| CS(=O)(=O)C1CC(N)(Cl)OC1=O + hydrogen chloride (Cl) = CS(=O)(=O)C1CC(N)OC1=O + chlorine (ClCl) | 117.8 | 116.3 |
| CC(C)C1CN(Br)C(=O)C1Cl + hydrogen chloride (Cl) = CC(C)C1CC(=O)N(Br)C1 + chlorine (ClCl) | 111.0 | 108.2 |
| CC(C)C1CC(=O)N(Br)C1Cl + hydrogen chloride (Cl) = CC(C)C1CC(=O)N(Br)C1 + chlorine (ClCl) | 134.3 | 130.1 |
| ethane (CC) + CCC1CC(=O)N(Br)C1 = CC(C)C1CC(=O)N(Br)C1 + methane (C) | -19.0 | -14.1 |
| Cc1nccs1 + O=CNc1ccccn1 = O=C(Nc1ccccn1)c1nccs1 + methane (C) | -39.9 | -26.4 |
| 2-aminopyridine (Nc1ccccn1) + O=C(O)c1nccs1 = O=C(Nc1ccccn1)c1nccs1 + water (O) | -26.0 | -19.3 |
| O=C(Nc1cc([N+](=O)[O-])ccn1)c1nccs1 + water (O) = O=C(Nc1ccccn1)c1nccs1 + nitric acid (O[N+](=O)[O-]) | 115.4 | 108.9 |
| O=C(Nc1ccccn1)c1ncc(Cl)s1 + hydrogen chloride (Cl) = O=C(Nc1ccccn1)c1nccs1 + chlorine (ClCl) | 100.9 | 98.6 |